Computed enthalpies of homolysis of COC(CO)(OC)C1CC1 (gas phase, 298.15 K, ±2 kJ/mol)

bond: radicals formed; enthalpy of homolysis (kJ/mol)
- C-O: [CH3] + COC([O])(CO)C1CC1; 343
- C-O: C[O] + CO[C](CO)C1CC1; 372
- C-C: CO[C](OC)C1CC1 + [CH2]O; 356
- C-O: [CH2]C(OC)(OC)C1CC1 + [OH]; 401
- C-C: CO[C](CO)OC + [CH]1CC1; 407
- C-H: [CH2]OC(CO)(OC)C1CC1 + [H]; 407
- C-H: COC([CH]O)(OC)C1CC1 + [H]; 393
- O-H: COC(C[O])(OC)C1CC1 + [H]; 445
- C-H: COC(CO)(OC)[C]1CC1 + [H]; 454
- C-H: COC(CO)(OC)C1[CH]C1 + [H]; 456